Calculated vibrations (gas phase, harmonic)

**N[C@@H]1ON[C@@H](B(O)O)[C@H]1C(=O)N(B(O)O)c1csnc1/C=N\O, C8H13B2N5O7S**

Frequencies (harmonic, cm-1): 11, 25, 37, 38, 50, 63, 85, 106, 115, 139, 167, 171, 173, 182, 208, 224, 240, 304, 306, 326, 351, 358, 386, 394, 407, 421, 443, 460, 480, 502, 509, 527, 546, 569, 578, 593, 612, 633, 654, 685, 709, 732, 754, 777, 805, 820, 840, 872, 888, 894, 901, 926, 944, 946, 957, 973, 990, 1010, 1023, 1039, 1051, 1069, 1095, 1149, 1157, 1170, 1178, 1202, 1220, 1237, 1275, 1310, 1316, 1346, 1352, 1365, 1387, 1401, 1414, 1418, 1420, 1443, 1453, 1482, 1486, 1567, 1666, 1691, 1717, 3017, 3049, 3110, 3189, 3255, 3346, 3430, 3493, 3585, 3826, 3870, 3877, 3882
Zero-point energy: 164.2 kcal/mol
Entropy at 298.15 K (vibrations below 60 cm^-1 counted as 60): 649.7 J/(mol K)
Rotational constants (GHz): 0.323, 0.169, 0.162

**N[C@@H]1ON[C@H](B(O)O)[C@@H]1C(=O)N(B(O)O)c1csnc1/C=N/O, C8H13B2N5O7S**

Frequencies (harmonic, cm-1): 29, 34, 50, 58, 65, 70, 72, 94, 108, 123, 130, 168, 170, 182, 201, 245, 263, 290, 321, 342, 365, 380, 391, 403, 406, 429, 443, 454, 476, 494, 501, 508, 533, 548, 566, 585, 611, 646, 667, 696, 717, 744, 772, 795, 821, 822, 840, 847, 850, 873, 879, 892, 924, 926, 935, 962, 985, 1001, 1021, 1025, 1034, 1049, 1107, 1114, 1146, 1160, 1202, 1208, 1238, 1245, 1278, 1298, 1309, 1323, 1333, 1390, 1398, 1415, 1425, 1436, 1446, 1448, 1486, 1487, 1505, 1570, 1654, 1662, 1692, 3032, 3083, 3092, 3134, 3242, 3412, 3498, 3590, 3637, 3658, 3848, 3854, 3876
Zero-point energy: 164.1 kcal/mol
Entropy at 298.15 K (vibrations below 60 cm^-1 counted as 60): 651.5 J/(mol K)
Rotational constants (GHz): 0.311, 0.220, 0.179